Relaxed molecules, calculated positions (Å). Atoms in the order of the SMILES, hydrogens last

atom  x (Å)   y (Å)   z (Å)
C1    0.151   0.041   -2.539
Si2   0.919   -0.191  -0.861
C3    2.339   -1.402  -0.946
C4    1.495   1.431   -0.148
C5    -0.428  -0.901  0.311
C6    -0.699  -2.300  -0.135
O7    -1.574  -2.621  -0.908
C8    -1.635  -0.023  0.257
C9    -1.916  1.011   1.059
C10   -1.107  1.476   2.226
O11   -1.886  1.521   3.417
H12   -0.626  0.806   -2.514
H13   0.904   0.349   -3.266
H14   -0.303  -0.886  -2.892
H15   2.037   -2.342  -1.409
H16   3.152   -0.987  -1.541
H17   2.735   -1.625  0.046
H18   1.934   1.303   0.842
H19   0.671   2.139   -0.068
H20   2.254   1.873   -0.794
H21   0.039   -0.932  1.299
H22   0.000   -3.061  0.257
H23   -2.326  -0.264  -0.542
H24   -2.835  1.560   0.889
H25   -0.765  2.498   2.073
H26   -0.220  0.855   2.370
H27   -2.314  0.668   3.515

SMILES: C[Si](C)(C)[C@H](C=O)/C=C\CO


atom  x (Å)   y (Å)   z (Å)
C1    1.777   2.441   0.107
C2    0.763   1.467   -0.399
O3    -0.414  1.494   -0.143
O4    1.348   0.560   -1.210
C5    0.576   -0.434  -1.794
C6    -0.099  -1.347  -1.110
O7    -0.103  -1.354  0.260
P8    -1.519  -1.609  0.980
O9    -2.200  -2.822  0.569
O10   -1.075  -1.562  2.490
O11   -2.295  -0.279  0.744
H12   1.310   3.115   0.814
H13   2.188   3.000   -0.731
H14   2.596   1.901   0.578
H15   0.632   -0.456  -2.869
H16   -0.659  -2.129  -1.605
H17   -1.098  -2.442  2.876
H18   -1.728  0.452   0.439

SMILES: CC(=O)O/C=C\OP(=O)(O)O


atom  x (Å)   y (Å)   z (Å)
C1    -4.351  -1.083  1.895
C2    -3.639  -0.578  1.065
C3    -2.743  0.027   0.080
C4    -1.305  -0.305  0.355
N5    -0.552  -0.729  -0.570
C6    0.838   -0.932  -0.219
C7    1.633   0.330   -0.481
O8    1.209   1.448   -0.356
O9    2.894   0.039   -0.824
C10   3.735   1.186   -1.007
H11   -4.992  -1.524  2.617
H12   -2.990  -0.302  -0.927
H13   -2.859  1.113   0.114
H14   -0.949  -0.146  1.378
H15   1.255   -1.745  -0.806
H16   0.977   -1.167  0.843
H17   3.791   1.761   -0.088
H18   4.708   0.793   -1.276
H19   3.341   1.816   -1.799

SMILES: C#CC/C=N/CC(=O)OC